## Calculated heats of reaction (gas phase, 298.15 K, ±1 kcal/mol)

reaction	type	reaction enthalpy (kcal/mol)	Gibbs energy of reaction (kcal/mol)
NC(NS(=O)(=O)C1CCCCSC1)C1CCNCC1 + hydrogen peroxide (OO) ⇌ NC(NS(=O)(=O)C1CCCCS(=O)C1)C1CCNCC1 + water (O)	oxidation of the sulfur atom with hydrogen peroxide	-48.5	-47.1